## Deprotonation enthalpies (computed, isolated molecules, 298.15 K, ±2 kJ/mol)

### O=C(OO)c1ccc(O)cc1

ion formed: atom; deprotonation enthalpy (kJ/mol)
O=C(OO)c1ccc([O-])cc1: O; 1379.7
O=C(O[O-])c1ccc(O)cc1: O; 1491.0

### CC(=O)OC1NC(=O)C1OC(C)=O

CC(=O)OC1[N-]C(=O)C1OC(C)=O: N; 1436.1
[CH2-]C(=O)OC1NC(=O)C1OC(C)=O: C; 1491.0
[CH2-]C(=O)OC1C(=O)NC1OC(C)=O: C; 1502.7
CC(=O)O[C-]1C(=O)NC1OC(C)=O: C; 1514.6

### CC(=O)c1cscc1C(N)=O

[CH2-]C(=O)c1cscc1C(N)=O: C; 1449.1
CC(=O)c1cscc1C([NH-])=O: N; 1466.5

### OCNc1ccccc1

OC[N-]c1ccccc1: N; 1500.4
[O-]CNc1ccccc1: O; 1522.7

### NC(=O)CC(=O)CCO

NC(=O)[CH-]C(=O)CCO: C; 1390.2
NC(=O)CC(=O)[CH-]CO: C; 1437.3
[NH-]C(=O)CC(=O)CCO: N; 1446.5